Conformers, calculated (isolated molecules, atoms numbered as in the SMILES, hydrogens last, machine-learned potential, ±0.4 kJ/mol)

C=C(C#CC)CO/C=C/S(C)(=O)=O

conformer	shape	energy above the lowest (kJ/mol)
1	C1-C2-C6-O7 -10°; C2-C6-O7-C8 -80°; C6-O7-C8-C9 5°; C8-C9-S10-C11 -111°	0.0
2	C1-C2-C6-O7 -11°; C2-C6-O7-C8 -79°; C6-O7-C8-C9 3°; C8-C9-S10-C11 -111°	0.0
3	C1-C2-C6-O7 1°; C2-C6-O7-C8 -180°; C6-O7-C8-C9 0°; C8-C9-S10-C11 111°	0.3
4	C1-C2-C6-O7 -121°; C2-C6-O7-C8 -179°; C6-O7-C8-C9 -1°; C8-C9-S10-C11 -111°	3.4

CC(=O)C[C@H](O)Cc1ccccc1

conformer	shape	energy above the lowest (kJ/mol)
1	C1-C2-C4-C5 -172°; C2-C4-C5-O6 -61°; C4-C5-O6-H20 62°; C4-C5-C7-C8 -63°; C5-C7-C8-C9 -73°; hydrogen bond O6-H···O3 2.07 Å	0.0
2	C1-C2-C4-C5 -168°; C2-C4-C5-O6 -62°; C4-C5-O6-H20 60°; C4-C5-C7-C8 -63°; C5-C7-C8-C9 107°; hydrogen bond O6-H···O3 2.05 Å	0.0
3	C1-C2-C4-C5 159°; C2-C4-C5-O6 64°; C4-C5-O6-H20 -58°; C4-C5-C7-C8 -52°; C5-C7-C8-C9 104°; hydrogen bond O6-H···O3 2.08 Å	1.7
4	C1-C2-C4-C5 -172°; C2-C4-C5-O6 -61°; C4-C5-O6-H20 64°; C4-C5-C7-C8 -171°; C5-C7-C8-C9 -78°; hydrogen bond O6-H···O3 2.07 Å	4.2
5	C1-C2-C4-C5 -177°; C2-C4-C5-O6 -167°; C4-C5-O6-H20 -178°; C4-C5-C7-C8 -179°; C5-C7-C8-C9 -96°	6.3

COC/C=C/C=C\C=C\[C@H]1CO1

conformer	shape	energy above the lowest (kJ/mol)
1	C1-O2-C3-C4 69°; O2-C3-C4-C5 -121°; C4-C5-C6-C7 -179°; C6-C7-C8-C9 178°; C8-C9-C10-C11 -69°	0.0
2	C1-O2-C3-C4 -68°; O2-C3-C4-C5 124°; C4-C5-C6-C7 -179°; C6-C7-C8-C9 180°; C8-C9-C10-C11 -69°	0.1
3	C1-O2-C3-C4 -178°; O2-C3-C4-C5 2°; C4-C5-C6-C7 -179°; C6-C7-C8-C9 180°; C8-C9-C10-C11 -68°	0.6
4	C1-O2-C3-C4 -177°; O2-C3-C4-C5 -125°; C4-C5-C6-C7 -179°; C6-C7-C8-C9 179°; C8-C9-C10-C11 -69°	1.6
5	C1-O2-C3-C4 81°; O2-C3-C4-C5 10°; C4-C5-C6-C7 179°; C6-C7-C8-C9 179°; C8-C9-C10-C11 -69°	3.0

COC\C=C/C=C/C=C/[C@H]1CO1

conformer	shape	energy above the lowest (kJ/mol)
1	C1-O2-C3-C4 -70°; O2-C3-C4-C5 122°; C4-C5-C6-C7 180°; C6-C7-C8-C9 180°; C8-C9-C10-C11 -69°	0.0
2	C1-O2-C3-C4 -68°; O2-C3-C4-C5 -29°; C4-C5-C6-C7 179°; C6-C7-C8-C9 179°; C8-C9-C10-C11 152°	0.4
3	C1-O2-C3-C4 177°; O2-C3-C4-C5 138°; C4-C5-C6-C7 179°; C6-C7-C8-C9 180°; C8-C9-C10-C11 -68°	1.2
4	C1-O2-C3-C4 -178°; O2-C3-C4-C5 -134°; C4-C5-C6-C7 -179°; C6-C7-C8-C9 180°; C8-C9-C10-C11 -68°	1.4
5	C1-O2-C3-C4 -180°; O2-C3-C4-C5 2°; C4-C5-C6-C7 -180°; C6-C7-C8-C9 -180°; C8-C9-C10-C11 -68°	4.8